## Calculated conformers of c1cnnc(S[C@H]2CC[C@H]3CCCC[C@@H]3S2)c1 (isolated molecules, atoms numbered as in the SMILES, hydrogens last, from a machine-learned potential, ±0.004 eV)

conformer	shape	energy above the lowest (eV)
1	N4-C5-S6-C7 3°; C5-S6-C7-C8 75°; S6 on C7 axial; C11 on C10 equatorial; C14 on C15 equatorial; C9 on C10 equatorial; S16 on C15 equatorial	0.000
2	N4-C5-S6-C7 -16°; C5-S6-C7-C8 166°; S6 on C7 axial; C11 on C10 equatorial; C14 on C15 equatorial; C9 on C10 equatorial; S16 on C15 equatorial	0.011
3	N4-C5-S6-C7 -113°; C5-S6-C7-C8 158°; S6 on C7 axial; C11 on C10 equatorial; C14 on C15 equatorial; C9 on C10 equatorial; S16 on C15 equatorial	0.165
4	N4-C5-S6-C7 97°; C5-S6-C7-C8 -97°; S6 on C7 axial; C11 on C10 equatorial; C14 on C15 equatorial; C9 on C10 equatorial; S16 on C15 equatorial	0.174
5	N4-C5-S6-C7 -2°; C5-S6-C7-C8 81°	0.209